Calculated positions (Å), a molecule relaxed and distorted. Atoms in the order of the SMILES, hydrogens last

# CC#C/N=C/C=C\c1ccc([N+](=O)[O-])cc1

Relaxed:
atom x y z
C1 -3.38 -4.47 -0.90
C2 -3.24 -3.03 -0.78
C3 -3.12 -1.83 -0.68
N4 -3.10 -0.49 -0.58
C5 -1.97 0.11 -0.44
C6 -1.94 1.55 -0.36
C7 -0.84 2.31 -0.14
C8 0.51 1.83 0.17
C9 1.61 2.48 -0.40
C10 2.91 2.06 -0.14
C11 3.09 0.99 0.72
N12 4.46 0.55 1.00
O13 4.60 -0.39 1.77
O14 5.38 1.14 0.45
C15 2.03 0.34 1.33
C16 0.74 0.77 1.05
H17 -3.18 -4.96 0.06
H18 -4.38 -4.75 -1.21
H19 -2.67 -4.87 -1.63
H20 -1.04 -0.45 -0.42
H21 -2.88 2.04 -0.55
H22 -0.95 3.38 -0.22
H23 1.44 3.32 -1.07
H24 3.76 2.55 -0.59
H25 2.23 -0.47 2.01
H26 -0.09 0.29 1.55

1.44 eV higher:
atom x y z
C1 -3.38 -4.47 -0.90
C2 -3.24 -3.03 -0.78
C3 -3.12 -1.83 -0.68
N4 -3.33 -0.61 -0.60
C5 -1.97 0.11 -0.44
C6 -1.94 1.55 -0.36
C7 -0.84 2.31 -0.14
C8 0.51 1.83 0.17
C9 1.61 2.48 -0.40
C10 2.91 2.06 -0.14
C11 3.09 0.99 0.72
N12 4.46 0.55 1.00
O13 4.60 -0.39 1.77
O14 5.38 1.14 0.45
C15 2.03 0.34 1.33
C16 0.74 0.77 1.05
H17 -3.18 -4.96 0.06
H18 -4.38 -4.75 -1.21
H19 -2.67 -4.87 -1.63
H20 -1.04 -0.45 -0.42
H21 -2.88 2.04 -0.55
H22 -0.95 3.38 -0.22
H23 1.44 3.32 -1.07
H24 3.76 2.55 -0.59
H25 2.23 -0.47 2.01
H26 -0.09 0.29 1.55